Geometry (calculated, isolated molecules, Å, at the energy minimum):

31
C9H18N2O2
H -2.481 -0.793 -1.436
C -1.341 1.293 -2.957
H 0.531 -1.015 -1.818
N 1.660 0.226 4.363
C -0.197 -1.265 0.186
H -1.154 1.081 -0.443
C -0.349 -0.732 -1.230
C 0.896 -0.368 0.812
H 1.075 -1.483 3.771
H 1.860 0.884 -0.719
H -0.750 -0.513 -3.943
H -2.491 -0.270 -3.860
H 1.856 -0.885 0.781
C -1.562 -0.176 -3.295
C 0.966 0.898 -0.094
H 0.056 -2.322 0.242
C 1.664 0.570 2.957
H 0.978 1.820 0.487
H -1.221 1.889 -3.859
H -2.206 1.678 -2.401
H 1.597 1.660 2.898
H 0.772 0.516 4.768
O 1.681 -1.193 4.473
H -1.666 -2.099 -2.290
C -1.597 -1.042 -2.033
H -1.133 -1.124 0.735
H 2.622 0.257 2.544
H -0.266 0.365 2.314
O -0.165 1.507 -2.185
N 0.614 -0.129 2.222
C -0.248 0.767 -0.990

Structure: ONCN[C@H]1C[C@H]2CCCO[C@@H]2C1

31
C9H18N2O2
C -0.861 0.899 -0.388
H -1.368 -0.290 1.351
C 0.799 -0.854 -0.237
O -1.455 4.298 1.877
H 1.571 -2.035 -1.849
H 0.435 3.954 1.621
H 0.341 3.259 -0.634
N -0.694 1.951 0.612
H 0.443 0.282 -2.033
H 2.314 -3.919 -0.417
H -2.522 -0.500 0.026
H -1.401 3.575 -0.576
H -0.081 -3.920 -0.931
H -1.506 1.244 -1.208
H 2.044 -2.952 1.030
C 0.513 0.455 -0.957
C 1.692 -3.131 0.011
H 1.277 1.213 -0.787
H 0.162 -4.486 0.731
H -1.754 5.207 1.818
C 1.807 -1.837 -0.799
H 1.056 -0.633 0.805
H -1.513 1.982 1.208
H -0.849 -1.761 -1.251
C -0.533 3.268 0.019
C -0.582 -1.488 -0.216
H 2.825 -1.447 -0.763
C -1.470 -0.361 0.267
N -0.301 4.296 1.009
O -0.642 -2.643 0.587
C 0.252 -3.624 0.073

Structure: ONCN[C@H]1C[C@@H]2CCCO[C@H]2C1

31
C9H18N2O2
C 0.829 -3.293 0.186
H -2.743 5.028 0.696
H 1.237 1.023 1.225
C 0.935 -0.684 -0.953
H 0.855 -1.693 -2.864
N -0.738 2.041 0.175
H 2.266 -2.077 -1.896
H -2.004 2.441 1.846
H -1.213 -0.942 -1.073
H -0.574 -3.081 -1.408
H 1.908 -3.447 0.325
H -0.282 4.452 0.692
H 1.626 0.119 -1.222
C -0.694 0.592 0.370
C -1.053 2.756 1.400
C 1.189 -1.896 -1.845
C -0.494 -0.129 -0.979
O 0.419 -2.151 0.918
C 0.509 -3.144 -1.290
H 0.843 -4.032 -1.830
N -1.121 4.186 1.201
O -2.164 4.421 0.231
H 0.305 -4.140 0.625
H 2.205 -1.137 0.778
C 1.146 -0.993 0.529
C 0.524 0.196 1.232
H 0.272 -0.043 2.263
H -0.261 2.580 2.129
H -1.614 0.235 0.850
H -0.647 0.553 -1.815
H -1.469 2.259 -0.494

Structure: ONCN[C@H]1C[C@@H]2CCCO[C@@H]2C1

26
C8H14O4
H -2.261 3.384 0.914
H -1.504 -0.908 1.049
H -1.030 -1.072 -3.169
H -1.363 3.812 -0.551
C -0.398 1.592 0.456
H 1.817 -2.535 0.609
C 1.902 -1.476 0.847
O 1.003 -0.159 -1.785
C -0.553 -1.368 1.304
C 0.770 0.733 0.865
O -0.256 2.845 0.915
H -0.368 -1.231 2.370
H -1.250 -2.824 -2.893
H 1.651 1.137 0.366
C 0.413 -0.849 -0.991
C -0.586 -1.977 -2.762
O -0.411 -1.841 -1.348
C -1.307 3.738 0.532
H -0.623 -2.435 1.104
H 0.927 0.847 1.938
H 2.736 -1.056 0.286
C 0.595 -0.743 0.516
O -1.339 1.231 -0.205
H 2.115 -1.383 1.912
H 0.369 -2.156 -3.247
H -1.050 4.695 0.969

Structure: COC(=O)CC(C)(C)C(=O)OC

16
C7H8O
C -0.284 -2.483 0.457
H -0.077 1.163 -2.356
H -0.348 -3.396 1.020
H 0.220 2.786 -1.513
O -0.266 -1.061 -1.264
H 1.247 1.491 1.532
C -0.058 -0.333 -0.129
C -0.061 -1.161 0.954
H 0.454 2.910 0.838
H 0.081 -0.863 1.978
H -0.489 1.701 1.717
C -0.399 -2.358 -0.887
H -0.571 -3.062 -1.681
C 0.346 1.846 1.031
C 0.085 1.717 -1.444
C 0.120 1.103 -0.254

Structure: C=C(C)c1ccco1

52
C15H30N6O
H -2.747 -0.141 -0.733
C -1.210 3.453 1.375
C -2.732 -0.531 0.281
H -0.531 3.393 2.230
N 2.147 -1.482 0.056
C -0.907 1.029 0.862
C -0.408 3.810 0.130
H -1.423 1.230 -3.701
C -1.028 1.450 -1.651
H 2.530 -4.163 -1.686
C -0.720 1.079 -2.895
H -0.680 -4.351 0.858
H 3.174 -3.673 -0.134
H -2.947 -1.599 0.230
C -1.414 -0.891 2.233
H 0.660 -3.477 1.617
C 1.479 -2.482 -0.775
H 0.232 0.631 -3.149
O 2.040 0.453 1.231
H -1.983 1.930 -1.485
N 2.606 2.558 -1.662
H -1.711 -1.940 2.199
H -3.535 -0.053 0.857
H 0.796 -5.424 -0.715
C 0.599 2.727 -0.253
C 2.251 -3.814 -0.696
H 0.809 3.134 -2.241
H 1.457 -2.098 -1.795
H -2.108 -0.369 2.906
H 1.809 -5.429 0.731
H 0.458 -0.431 -1.317
H -1.931 4.241 1.595
C 0.275 -3.867 0.664
H 2.560 1.578 -1.410
H 2.682 -1.809 0.844
C -0.128 1.347 -0.447
H -1.084 3.993 -0.711
N 1.360 3.202 -1.396
C 1.297 -4.790 0.015
H -0.410 -0.828 2.650
N 0.843 0.278 -0.717
H 0.150 4.733 0.282
H 1.304 2.587 0.567
H -0.138 1.058 1.636
C 1.675 -0.208 0.268
N 0.128 -2.830 -0.354
C -1.921 2.115 1.214
H -2.699 2.197 0.452
H -0.379 -2.014 -0.013
H -2.426 1.842 2.143
H 3.298 2.996 -1.070
N -1.418 -0.350 0.881

Structure: C=C[C@]1(NC(=O)N[C@H]2CCCN2)[C@H](N(C)C)CCC[C@@H]1NN